**Bond strengths (computed, isolated molecules, 298.15 K, machine-learned potential, ±0.5 kcal/mol)**

CN(C)CC=CCN(C)C

bond: radicals formed | bond dissociation enthalpy (kcal/mol)
- C-N: C[N]C + [CH2]C=CCN(C)C | 65.4
- C-N: methyl radical, [CH3] + C[N]CC=CCN(C)C | 79.6
- C-H: CN(C)[CH]C=CCN(C)C + hydrogen atom, [H] | 80.1
- C-C: [CH2]N(C)C + [CH]=CCN(C)C | 93.5
- C-H: [CH2]N(C)CC=CCN(C)C + hydrogen atom, [H] | 94.6
- C-H: CN(C)C[C]=CCN(C)C + hydrogen atom, [H] | 109.7

CN(C)CC=CCS

- C-S: [CH2]C=CCN(C)C + sulfanyl radical, [SH] | 60.7
- C-N: C[N]C + [CH2]C=CCS | 65.0
- C-N: methyl radical, [CH3] + C[N]CC=CCS | 79.4
- C-H: CN(C)[CH]C=CCS + hydrogen atom, [H] | 79.9
- C-H: CN(C)CC=C[CH]S + hydrogen atom, [H] | 82.8
- S-H: CN(C)CC=CC[S] + hydrogen atom, [H] | 87.6
- C-H: [CH2]N(C)CC=CCS + hydrogen atom, [H] | 93.4
- C-C: [CH2]N(C)C + [CH]=CCS | 93.6
- C-C: [CH]=CCN(C)C + [CH2]S | 95.6
- C-H: CN(C)C[C]=CCS + hydrogen atom, [H] | 109.5
- C-H: CN(C)CC=[C]CS + hydrogen atom, [H] | 109.8

CN(C)CC=CCS(C)(=O)=O

- C-S: [CH2]C=CCN(C)C + C[S](=O)=O | 58.6
- C-N: C[N]C + [CH2]C=CCS(C)(=O)=O | 65.1
- C-S: CN(C)CC=CC[S](=O)=O + methyl radical, [CH3] | 72.2
- C-H: CN(C)[CH]C=CCS(C)(=O)=O + hydrogen atom, [H] | 78.1
- C-N: methyl radical, [CH3] + C[N]CC=CCS(C)(=O)=O | 79.1
- C-H: CN(C)CC=C[CH]S(C)(=O)=O + hydrogen atom, [H] | 88.2
- C-H: [CH2]N(C)CC=CCS(C)(=O)=O + hydrogen atom, [H] | 93.0
- C-C: [CH2]N(C)C + [CH]=CCS(C)(=O)=O | 93.9
- C-H: [CH2]S(=O)(=O)CC=CCN(C)C + hydrogen atom, [H] | 104.6
- C-C: [CH]=CCN(C)C + [CH2]S(C)(=O)=O | 105.4
- C-H: CN(C)C[C]=CCS(C)(=O)=O + hydrogen atom, [H] | 109.6
- C-H: CN(C)CC=[C]CS(C)(=O)=O + hydrogen atom, [H] | 110.3

COC(=O)CC=CCBr

- C-Br: [CH2]C=CCC(=O)OC + bromine atom, [Br] | 56.6
- C-C: CO[C]=O + [CH2]C=CCBr | 77.7
- C-H: COC(=O)[CH]C=CCBr + hydrogen atom, [H] | 81.0
- C-H: COC(=O)CC=C[CH]Br + hydrogen atom, [H] | 86.7
- C-O: methyl radical, [CH3] + [O]C(=O)CC=CCBr | 88.3
- C-C: [CH2]C(=O)OC + [CH]=CCBr | 97.8
- C-H: [CH2]OC(=O)CC=CCBr + hydrogen atom, [H] | 99.6
- C-O: methoxy radical, C[O] + O=[C]CC=CCBr | 100.4
- C-C: [CH]=CCC(=O)OC + [CH2]Br | 101.5
- C-H: COC(=O)C[C]=CCBr + hydrogen atom, [H] | 110.1
- C-H: COC(=O)CC=[C]CBr + hydrogen atom, [H] | 110.6